# Computed deprotonation enthalpies of CN(C)C=C=CB(O)O (gas phase, 298.15 K, ±0.02 eV)

ion formed: atom, deprotonation enthalpy (eV)
- CN(C)C=C=CB([O-])O: O, 15.477